## Computed reaction thermochemistry (isolated molecules, 298.15 K, machine-learned potential, ±0.7 kcal/mol)

reaction                                                                                      type                                             reaction enthalpy (kcal/mol)  Gibbs energy of reaction (kcal/mol)  log10 K
CC(=O)c1ccncc1C=O + ClCl -> O=Cc1cnccc1C(=O)CCl + Cl                                          chlorination of a saturated carbon               -25.6                         -24.9                                18.3
COOCC(=O)C[N+](=O)[O-] + ClCl -> COOC(Cl)C(=O)C[N+](=O)[O-] + Cl                              chlorination of a saturated carbon               -27.5                         -26.5                                19.4
NCc1cccc(S(=O)(=O)NCC2CC2)c1 + O[N+](=O)[O-] -> NCc1cccc(S(=O)(=O)NCC2CC2)c1[N+](=O)[O-] + O  nitration of the aromatic ring with nitric acid  -23.4                         -20.9                                15.3